Conformers, computed (gas phase, atoms numbered as in the SMILES, hydrogens last, ±0.1 kcal/mol)

O=C1OC[C@H]([N+](=O)[O-])[C@H]1OC(F)(F)F:

| conformer | shape | energy above the lowest (kcal/mol) |
| --- | --- | --- |
| 1 | C4-C5-N6-O7 106°; C5-C9-O10-C11 -93°; C9-O10-C11-F12 -61° | 0.00 |
| 2 | C4-C5-N6-O7 -98°; C5-C9-O10-C11 -101°; C9-O10-C11-F12 -64° | 1.09 |
| 3 | C4-C5-N6-O7 105°; C5-C9-O10-C11 46°; C9-O10-C11-F12 160° | 2.13 |
| 4 | C4-C5-N6-O7 106°; C5-C9-O10-C11 -168°; C9-O10-C11-F12 -103° | 2.23 |
| 5 | C4-C5-N6-O7 89°; C5-C9-O10-C11 58°; C9-O10-C11-F12 -72° | 3.44 |

COC(=O)[C@H]1CCC[C@H](N)C1:

| conformer | shape | energy above the lowest (kcal/mol) |
| --- | --- | --- |
| 1 | C1-O2-C3-O4 0°; O2-C3-C5-C6 -172°; C8-C9-N10-H23 59°; C3 on C5 axial; N10 on C9 equatorial | 0.00 |
| 2 | C1-O2-C3-O4 -1°; O2-C3-C5-C6 160°; C8-C9-N10-H23 177°; C3 on C5 equatorial; N10 on C9 axial | 0.05 |
| 3 | C1-O2-C3-O4 0°; O2-C3-C5-C6 -59°; C8-C9-N10-H23 61°; C3 on C5 equatorial; N10 on C9 axial | 0.86 |
| 4 | C1-O2-C3-O4 -2°; O2-C3-C5-C6 153°; C8-C9-N10-H23 -56°; C3 on C5 equatorial; N10 on C9 axial | 1.21 |
| 5 | C1-O2-C3-O4 1°; O2-C3-C5-C6 81°; C8-C9-N10-H23 -55°; C3 on C5 equatorial; N10 on C9 axial | 1.23 |

COC(=O)[C@H]1CCC[C@@H](N)C1:

| conformer | shape | energy above the lowest (kcal/mol) |
| --- | --- | --- |
| 1 | C1-O2-C3-O4 0°; O2-C3-C5-C6 167°; C8-C9-N10-H23 -59°; C3 on C5 equatorial; N10 on C9 equatorial | 0.00 |
| 2 | C1-O2-C3-O4 1°; O2-C3-C5-C6 65°; C8-C9-N10-H23 -61°; C3 on C5 equatorial; N10 on C9 equatorial | 0.17 |
| 3 | C1-O2-C3-O4 0°; O2-C3-C5-C6 -55°; C8-C9-N10-H23 -60°; C3 on C5 equatorial; N10 on C9 equatorial | 0.63 |
| 4 | C1-O2-C3-O4 0°; O2-C3-C5-C6 -59°; C8-C9-N10-H23 -180°; C3 on C5 equatorial; N10 on C9 equatorial | 0.78 |
| 5 | C1-O2-C3-O4 1°; O2-C3-C5-C6 17°; C8-C9-N10-H23 -61°; C3 on C5 equatorial; N10 on C9 equatorial | 0.91 |

CCCNCC(C)(C)C:

| conformer | shape | energy above the lowest (kcal/mol) |
| --- | --- | --- |
| 1 | C1-C2-C3-N4 -178°; C2-C3-N4-C5 -176°; C3-N4-C5-C6 -174°; N4-C5-C6-C7 62° | 0.00 |
| 2 | C1-C2-C3-N4 -65°; C2-C3-N4-C5 -180°; C3-N4-C5-C6 -176°; N4-C5-C6-C7 62° | 0.14 |
| 3 | C1-C2-C3-N4 -56°; C2-C3-N4-C5 -72°; C3-N4-C5-C6 -179°; N4-C5-C6-C7 61° | 0.66 |
| 4 | C1-C2-C3-N4 179°; C2-C3-N4-C5 82°; C3-N4-C5-C6 -173°; N4-C5-C6-C7 -58° | 0.74 |
| 5 | C1-C2-C3-N4 -64°; C2-C3-N4-C5 178°; C3-N4-C5-C6 -107°; N4-C5-C6-C7 177° | 1.17 |